# Effects of one substituent (calculated, gas phase, 298.15 K, ±1.9 kJ/mol)

## Bond dissociation enthalpy

substituent: molecule, product, bond dissociation enthalpy (kJ/mol)
4-pyridyl: C=CCPc1ccncc1, [CH2]C=C + [PH]c1ccncc1, 230
H: C=CCP, [CH2]C=C + [PH2], 237
methyl: C=CCPC, [CH2]C=C + C[PH], 244
isopropyl: C=CCPC(C)C, [CH2]C=C + CC(C)[PH], 246
formyl: C=CCPC=O, [CH2]C=C + O=C[PH], 248
hydroxymethyl: C=CCPCO, [CH2]C=C + OC[PH], 249

vinyl: C=CCOCC(C)C, C=C[CH]OCC(C)C + [H], 337
4-nitrophenyl: CC(C)COCc1ccc([N+](=O)[O-])cc1, CC(C)CO[CH]c1ccc([N+](=O)[O-])cc1 + [H], 340
phenyl: CC(C)COCc1ccccc1, CC(C)CO[CH]c1ccccc1 + [H], 349
ethynyl: C#CCOCC(C)C, C#C[CH]OCC(C)C + [H], 351
cyano: CC(C)COCC#N, CC(C)CO[CH]C#N + [H], 368
cyclopropyl: CC(C)COCC1CC1, CC(C)CO[CH]C1CC1 + [H], 390
mercapto: CC(C)COCS, CC(C)CO[CH]S + [H], 394
acetamido: CC(=O)NCOCC(C)C, CC(=O)N[CH]OCC(C)C + [H], 395
benzyl: CC(C)COCCc1ccccc1, CC(C)CO[CH]Cc1ccccc1 + [H], 398
ethyl: CCCOCC(C)C, CC[CH]OCC(C)C + [H], 399
isopropyl: CC(C)COCC(C)C, CC(C)[CH]OCC(C)C + [H], 399
aminomethyl: CC(C)COCCN, CC(C)CO[CH]CN + [H], 399
2-hydroxyethyl: CC(C)COCCCO, CC(C)CO[CH]CCO + [H], 400
trifluoromethyl: CC(C)COCC(F)(F)F, CC(C)CO[CH]C(F)(F)F + [H], 401
tert-butyl: CC(C)COCC(C)(C)C, CC(C)CO[CH]C(C)(C)C + [H], 401
propargyl: C#CCCOCC(C)C, C#CC[CH]OCC(C)C + [H], 402
methylsulfonyl: CC(C)COCS(C)(=O)=O, CC(C)CO[CH]S(C)(=O)=O + [H], 403
chloro: CC(C)COCCl, CC(C)CO[CH]Cl + [H], 403
methoxy: COCOCC(C)C, CO[CH]OCC(C)C + [H], 407
fluoro: CC(C)COCF, CC(C)CO[CH]F + [H], 414

## Proton affinity

substituent: molecule, product, proton affinity (kJ/mol)
cyano: N#CCC(N)CO, N#CCC([NH3+])CO, 896
nitro: NC(CO)C[N+](=O)[O-], [NH3+]C(CO)C[N+](=O)[O-], 907
fluoro: NC(CO)CF, [NH3+]C(CO)CF, 915
chloro: NC(CO)CCl, [NH3+]C(CO)CCl, 917
bromo: NC(CO)CBr, [NH3+]C(CO)CBr, 919
ethynyl: C#CCC(N)CO, C#CCC([NH3+])CO, 934
methyl: CCC(N)CO, CCC([NH3+])CO, 937
ethyl: CCCC(N)CO, CCCC([NH3+])CO, 941
isopropyl: CC(C)CC(N)CO, CC(C)CC([NH3+])CO, 943
formyl: NC(CO)CC=O, [NH3+]C(CO)CC=O, 944
hydroxy: NC(CO)CO, [NH3+]C(CO)CO, 945
methylthio: CSCC(N)CO, CSCC([NH3+])CO, 946
carboxy: NC(CO)CC(=O)O, [NH3+]C(CO)CC(=O)O, 947
methoxy: COCC(N)CO, COCC([NH3+])CO, 949
phenyl: NC(CO)Cc1ccccc1, [NH3+]C(CO)Cc1ccccc1, 950
tert-butyl: CC(C)(C)CC(N)CO, CC(C)(C)CC([NH3+])CO, 951
acetoxy: CC(=O)OCC(N)CO, CC(=O)OCC([NH3+])CO, 954
acetyl: CC(=O)CC(N)CO, CC(=O)CC([NH3+])CO, 958
benzyl: NC(CO)CCc1ccccc1, [NH3+]C(CO)CCc1ccccc1, 967
dimethylamino: CN(C)CC(N)CO, CN(C)CC([NH3+])CO, 967